Computed geometry and vibrations of O=C(O)N1CCC[C@H](CN[C@H]2CCN[C@H]3NCN[C@@H]32)C1, C13H25N5O2 (gas phase, Å, at the energy minimum)

Frequencies (harmonic, cm-1): 14, 32, 39, 43, 89, 94, 120, 131, 164, 185, 206, 232, 246, 269, 309, 343, 367, 372, 400, 417, 426, 446, 482, 486, 534, 542, 548, 574, 586, 619, 650, 714, 779, 781, 792, 833, 851, 859, 866, 872, 902, 904, 913, 921, 964, 988, 990, 1001, 1012, 1025, 1033, 1049, 1085, 1091, 1107, 1118, 1132, 1139, 1149, 1153, 1167, 1169, 1173, 1198, 1204, 1221, 1225, 1242, 1256, 1259, 1279, 1285, 1294, 1311, 1325, 1327, 1331, 1340, 1352, 1358, 1361, 1373, 1381, 1384, 1390, 1399, 1410, 1420, 1421, 1423, 1461, 1466, 1478, 1488, 1489, 1490, 1494, 1502, 1511, 1514, 1519, 1530, 1533, 1783, 2888, 2902, 2927, 2953, 2988, 3008, 3022, 3027, 3032, 3037, 3037, 3060, 3068, 3077, 3088, 3089, 3095, 3104, 3149, 3185, 3487, 3490, 3497, 3517, 3815
Zero-point energy: 1059 kJ/mol
Entropy at 298.15 K (vibrations below 60 cm^-1 counted as 60): 578.0 J/(mol K)
Rotational constants (GHz): 0.685, 0.142, 0.130

45
O=C(O)N1CCC[C@H](CN[C@H]2CCN[C@H]3NCN[C@@H]32)C1 C13H25N5O2
C 3.7683 1.0330 0.4955
H -4.0913 0.8789 -3.3357
N 4.2620 1.5581 -0.7497
C -1.7706 -1.1055 -0.0152
H 0.2241 -0.7155 -1.6306
H -4.5127 -0.0717 1.5482
H -5.6335 -0.6685 0.3125
C 2.9401 1.4811 2.5967
C 2.4716 0.3127 -1.8912
H -2.0558 -2.9270 1.1099
C -4.4207 0.2558 -1.6285
H 2.4738 2.3710 3.0156
C -0.2942 -0.9609 0.3114
N 0.4053 -0.2470 -0.7494
H -2.3162 0.8114 0.7874
H 2.1231 -0.3165 2.0824
H -4.4984 -2.5392 1.5870
O -5.5612 -0.0373 -1.9258
C 3.9707 0.5764 -1.7997
H -2.3305 -1.4521 2.0247
H 1.9618 1.2282 -2.1966
C -4.5903 -0.6262 0.6089
H -1.9787 0.8451 -0.9411
N 3.9986 1.8913 1.6460
H 4.1979 0.0402 0.7223
C -2.4364 0.2624 -0.1523
C 1.8450 -0.1478 -0.5696
H 1.8307 1.8465 0.1572
H -1.8730 -1.6206 -0.9793
H -4.1670 -2.5843 -0.1410
H 2.2859 -1.1195 -0.2792
H -0.1798 -0.3912 1.2350
N -3.8608 0.1140 -0.4075
H 2.2906 -0.4404 -2.6618
C -3.9904 -2.0164 0.7756
C -2.4918 -1.9279 1.0509
H 5.2621 1.7059 -0.6887
C 2.2528 0.8834 0.4611
H 3.8023 2.8366 1.3351
N 1.9364 0.6583 1.8733
H 4.4904 -0.3749 -1.6130
H 3.3599 0.8944 3.4122
H 4.3298 0.9676 -2.7501
O -3.5644 0.7986 -2.5341
H 0.1343 -1.9605 0.4911